# Isomers, computed (gas phase, 298.15 K)

## C9H10OS (±0.2 kcal/mol)

| isomer | relative enthalpy (kcal/mol) |
| --- | --- |
| C=COC/C=C/c1cccs1 | 0.0 |
| C=COC/C=C\c1cccs1 | 1.9 |

## C13H22O2 (±0.7 kcal/mol)

| isomer | relative enthalpy (kcal/mol) |
| --- | --- |
| COC(=O)[C@@H]1CC[C@H]2[C@@H](CCC[C@@H]2C)C1 | 0.0 |
| COC(=O)[C@@H]1CC[C@H]2CCCCC[C@@H]2C1 | 8.0 |
| O=C[C@@]1(CCO)CC[C@H]2CCCC[C@@H]2C1 | 15.8 |
| CO[C@@H]1[C@@H]2CCC[C@@H]2C[C@@H]2COCC[C@H]21 | 30.7 |
| O=C(OC1CCC1)C1CCCCCCC1 | 34.5 |
| C=C[C@@H](OC(=O)CC(C)(C)C)C1CCC1 | 39.9 |

## C2H6BBrO3 (±0.3 kcal/mol)

| isomer | relative enthalpy (kcal/mol) |
| --- | --- |
| OB(O)C[C@@H](O)Br | 0.0 |
| OC[C@@H](Br)B(O)O | 3.1 |
| OB(O)[C@@H](O)CBr | 3.9 |
| OB(O)COCBr | 14.1 |